# Conformers, computed (isolated molecules, atoms numbered as in the SMILES, hydrogens last, ±0.1 kcal/mol)

## C=CC[C@H]1CC[C@H]([C@@H]2CO2)CC1

{"conformer": "1", "shape": "C1-C2-C3-C4 120°; C2-C3-C4-C5 173°; C6-C7-C8-C9 143°; C3 on C4 equatorial; C8 on C7 equatorial", "energy_above_the_lowest_kcal_per_mol": 0.00}
{"conformer": "2", "shape": "C1-C2-C3-C4 114°; C2-C3-C4-C5 64°; C6-C7-C8-C9 143°; C3 on C4 equatorial; C8 on C7 equatorial", "energy_above_the_lowest_kcal_per_mol": 0.52}
{"conformer": "3", "shape": "C1-C2-C3-C4 116°; C2-C3-C4-C5 -62°; C6-C7-C8-C9 144°; C3 on C4 equatorial; C8 on C7 equatorial", "energy_above_the_lowest_kcal_per_mol": 0.88}
{"conformer": "4", "shape": "C1-C2-C3-C4 114°; C2-C3-C4-C5 64°; C6-C7-C8-C9 18°; C3 on C4 equatorial; C8 on C7 equatorial", "energy_above_the_lowest_kcal_per_mol": 1.33}
{"conformer": "5", "shape": "C1-C2-C3-C4 116°; C2-C3-C4-C5 -62°; C6-C7-C8-C9 18°; C3 on C4 equatorial; C8 on C7 equatorial", "energy_above_the_lowest_kcal_per_mol": 1.60}

## C=C[C@@H](O/C=C/C#CC)C1CCC1

{"conformer": "1", "shape": "C1-C2-C3-O4 -7°; C2-C3-O4-C5 -77°; C3-O4-C5-C6 175°; C2-C3-C10-C11 -176°", "energy_above_the_lowest_kcal_per_mol": 0.00}
{"conformer": "2", "shape": "C1-C2-C3-O4 125°; C2-C3-O4-C5 -70°; C3-O4-C5-C6 176°; C2-C3-C10-C11 171°", "energy_above_the_lowest_kcal_per_mol": 0.04}
{"conformer": "3", "shape": "C1-C2-C3-O4 122°; C2-C3-O4-C5 -71°; C3-O4-C5-C6 177°; C2-C3-C10-C11 -173°", "energy_above_the_lowest_kcal_per_mol": 0.18}
{"conformer": "4", "shape": "C1-C2-C3-O4 -10°; C2-C3-O4-C5 -80°; C3-O4-C5-C6 7°; C2-C3-C10-C11 -57°", "energy_above_the_lowest_kcal_per_mol": 0.91}
{"conformer": "5", "shape": "C1-C2-C3-O4 130°; C2-C3-O4-C5 -156°; C3-O4-C5-C6 -162°; C2-C3-C10-C11 171°", "energy_above_the_lowest_kcal_per_mol": 1.06}

## C#C[C@@H]1CCCC[C@@H](NC(=O)NCC2CCC2)[C@H]1OC

{"conformer": "1", "shape": "C7-C8-N9-C10 -70°; C8-N9-C10-O11 -13°; N9-C10-N12-C13 168°; C10-N12-C13-C14 -90°; N12-C13-C14-C15 -56°", "energy_above_the_lowest_kcal_per_mol": 0.00}
{"conformer": "2", "shape": "C7-C8-N9-C10 -159°; C8-N9-C10-O11 19°; N9-C10-N12-C13 -175°; C10-N12-C13-C14 -98°; N12-C13-C14-C15 53°", "energy_above_the_lowest_kcal_per_mol": 0.54}
{"conformer": "3", "shape": "C7-C8-N9-C10 -155°; C8-N9-C10-O11 14°; N9-C10-N12-C13 -171°; C10-N12-C13-C14 -85°; N12-C13-C14-C15 -169°", "energy_above_the_lowest_kcal_per_mol": 1.03}
{"conformer": "4", "shape": "C7-C8-N9-C10 -142°; C8-N9-C10-O11 14°; N9-C10-N12-C13 -21°; C10-N12-C13-C14 -66°; N12-C13-C14-C15 -173°", "energy_above_the_lowest_kcal_per_mol": 1.33}
{"conformer": "5", "shape": "C7-C8-N9-C10 -159°; C8-N9-C10-O11 12°; N9-C10-N12-C13 -168°; C10-N12-C13-C14 -175°; N12-C13-C14-C15 -69°", "energy_above_the_lowest_kcal_per_mol": 1.72}